# Reaction thermochemistry (computed, gas phase, 298.15 K, machine-learned potential, ±3 kJ/mol)

reaction: type; heat of reaction (kJ/mol)
OCCC1CCC(F)CC1 = C=CC1CCC(F)CC1 + water (O): loss of water; 34.0
OCCC1CCC(F)CC1 + methane (C) = CC1CCC(F)CC1 + ethanol (CCO): exchange of groups with methane; 8.9
OCCC1CCC(F)CC1 + chlorine (ClCl) = OCCC1CCC(F)(Cl)CC1 + hydrogen chloride (Cl): chlorination of a saturated carbon; -141.0
OCCC1CCC(F)CC1 + chlorine (ClCl) = OCCC1(Cl)CCC(F)CC1 + hydrogen chloride (Cl): chlorination of a saturated carbon; -138.9
OCCC1CCC(F)CC1 = O=CCC1CCC(F)CC1 + hydrogen ([H][H]): loss of hydrogen from the alcohol; 66.8
OCCC1CCC(F)CC1 + methane (C) = CCC1CCC(F)CC1 + methanol (CO): exchange of groups with methane; 23.9
NC(=O)c1ccc(C2CCC2)cc1 + hydrogen ([H][H]) = CCCCc1ccc(C(N)=O)cc1: opening of the four-membered ring with hydrogen; -142.8
NC(=O)c1ccc(C2CCC2)cc1 + chlorine (ClCl) = NC(=O)c1ccc(C2CCC2)cc1Cl + hydrogen chloride (Cl): chlorination of the aromatic ring; -113.8
NC(=O)c1ccc(C2CCC2)cc1 + nitric acid (O[N+](=O)[O-]) = NC(=O)c1ccc(C2CCC2)cc1[N+](=O)[O-] + water (O): nitration of the aromatic ring with nitric acid; -103.8
NC(=O)c1ccc(C2CCC2)cc1 + chlorine (ClCl) = NC(=O)c1ccc(C2(Cl)CCC2)cc1 + hydrogen chloride (Cl): chlorination of a saturated carbon; -131.7
NC(=O)c1ccc(C2CCC2)cc1 + chlorine (ClCl) = NC(=O)c1ccc(C2CCC2Cl)cc1 + hydrogen chloride (Cl): chlorination of a saturated carbon; -135.9
NC(=O)c1ccc(C2CCC2)cc1 + water (O) = ammonia (N) + O=C(O)c1ccc(C2CCC2)cc1: hydrolysis of the C(=O)-N bond; -1.4
NC(=O)c1ccc(C2CCC2)cc1 + methane (C) = (4-methylphenyl)cyclobutane (Cc1ccc(C2CCC2)cc1) + formamide (NC=O): exchange of groups with methane; 36.1
NC(=O)c1ccc(C2CCC2)cc1 + nitric acid (O[N+](=O)[O-]) = NC(=O)c1ccc(C2CCC2)c([N+](=O)[O-])c1 + water (O): nitration of the aromatic ring with nitric acid; -118.0